**Isomers, computed (isolated molecules, 298.15 K)**

C13H16N2O2 (±0.7 kcal/mol):

| isomer | ΔH relative to the lowest isomer listed (kcal/mol) |
| --- | --- |
| NC(=O)[C@H]1CCN(Cc2ccccc2)C(=O)C1 | 0.0 |
| CC(=O)N[C@H]1CC(=O)N(Cc2ccccc2)C1 | 2.2 |
| CC(=O)N[C@H](NC(=O)c1ccccc1)C1CC1 | 19.7 |

C8H19BN2O3S (±0.2 kcal/mol):

| isomer | ΔH relative to the lowest isomer listed (kcal/mol) |
| --- | --- |
| C[C@H](O[C@@H]1C[C@@H](CN)CNCS1)B(O)O | 0.0 |
| C[C@H](O[C@@H]1C[C@H](CN)CNCS1)B(O)O | 0.9 |
| C[C@H](O[C@H]1C[C@H](CN)CNCS1)B(O)O | 0.9 |
| C[C@H](O[C@H]1C[C@@H](CN)CNCS1)B(O)O | 1.0 |

C14H14FN7O2 (±0.3 kcal/mol):

| isomer | ΔH relative to the lowest isomer listed (kcal/mol) |
| --- | --- |
| O=C(C[C@H]1N[C@]1(F)/N=N/c1cnccn1)[C@H]1COCc2c[nH]nc21 | 0.0 |
| O=C(C[C@H]1N[C@@]1(F)/N=N/c1cnccn1)[C@H]1COCc2c[nH]nc21 | 0.2 |
| O=C(C[C@H]1N[C@]1(F)/N=N/c1cnccn1)[C@@H]1COCc2c[nH]nc21 | 1.3 |

C4H10O4S (±0.4 kcal/mol):

| isomer | ΔH relative to the lowest isomer listed (kcal/mol) |
| --- | --- |
| CC[C@H](C)OS(=O)(=O)O | 0.0 |
| COC[C@H](O)S(C)(=O)=O | 28.3 |
| COCC(O)(O)[S@](C)=O | 31.2 |
| C[C@H](CS(C)(=O)=O)OO | 68.9 |

C6H10Cl2 (±0.18 kcal/mol):

| isomer | ΔH relative to the lowest isomer listed (kcal/mol) |
| --- | --- |
| Cl[C@H]1CCCC[C@@H]1Cl | 0.0 |
| Cl[C@H]1CCCC[C@H]1Cl | 1.2 |

C11H12BrFN2O3S4 (±0.3 kcal/mol):

| isomer | ΔH relative to the lowest isomer listed (kcal/mol) |
| --- | --- |
| O=C(F)[C@H]1CCS[C@@](Nc2cncc(Br)c2)(S(=O)(=O)CS)S1 | 0.0 |
| O=C(F)[C@H]1CCS[C@](Nc2cncc(Br)c2)(S(=O)(=O)CS)S1 | 0.1 |